## Computed bond strengths (isolated molecules, 298.15 K, machine-learned potential, ±2 kJ/mol)

### C#CCNC(=O)CC(N)=O

| bond | radicals formed | bond dissociation enthalpy (kJ/mol) |
| --- | --- | --- |
| C-H | [C]#CCNC(=O)CC(N)=O + [H] (hydrogen atom) | 560.4 |
| C-C | [C]#C + [CH2]NC(=O)CC(N)=O | 484.5 |
| N-H | C#CCNC(=O)CC([NH])=O + [H] (hydrogen atom) | 479.1 |
| N-H | C#CC[N]C(=O)CC(N)=O + [H] (hydrogen atom) | 462.6 |
| C-N | C#CCNC(=O)C[C]=O + [NH2] (amino radical) | 425.1 |
| C-N | C#CC[NH] + NC(=O)C[C]=O | 415.9 |
| C-H | C#CCNC(=O)[CH]C(N)=O + [H] (hydrogen atom) | 389.3 |
| C-C | C#CCN[C]=O + [CH2]C(N)=O | 363.8 |
| C-C | C#CCNC([CH2])=O + N[C]=O | 359.5 |
| C-N | C#C[CH2] + [NH]C(=O)CC(N)=O | 354.7 |
| C-H | C#C[CH]NC(=O)CC(N)=O + [H] (hydrogen atom) | 344.2 |

### N#Cc1cc(C(F)(F)F)nc(Cl)n1

| bond | radicals formed | bond dissociation enthalpy (kJ/mol) |
| --- | --- | --- |
| C-C | [C]#N + FC(F)(F)c1c[c]nc(Cl)n1 | 511.5 |
| C-H | N#Cc1[c]c(C(F)(F)F)nc(Cl)n1 + [H] (hydrogen atom) | 495.1 |
| C-F | N#Cc1cc([C](F)F)nc(Cl)n1 + [F] (fluorine atom) | 484.2 |
| C-C | N#Cc1c[c]nc(Cl)n1 + F[C](F)F | 424.7 |
| C-Cl | N#Cc1cc(C(F)(F)F)n[c]n1 + [Cl] (chlorine atom) | 390.8 |